Computed conformers of C[C@@H]1CC[C@H](NC(=O)Nc2ccccc2)C[C@@H]1S(N)(=O)=O (isolated molecules, atoms numbered as in the SMILES, hydrogens last, from a machine-learned potential, ±0.4 kJ/mol):

conformer: shape | ΔE (kJ/mol)
1: C4-C5-N6-C7 167°; C5-N6-C7-O8 -21°; N6-C7-N9-C10 -176°; C7-N9-C10-C11 -18°; C16-C17-S18-N19 153°; C1 on C2 equatorial; N6 on C5 axial; S18 on C17 axial; hydrogen bond N6-H···O20 2.13 Å | 0.00
2: C4-C5-N6-C7 163°; C5-N6-C7-O8 -10°; N6-C7-N9-C10 176°; C7-N9-C10-C11 -168°; C16-C17-S18-N19 69°; C1 on C2 axial; N6 on C5 equatorial; S18 on C17 equatorial | 2.45
3: C4-C5-N6-C7 74°; C5-N6-C7-O8 12°; N6-C7-N9-C10 -178°; C7-N9-C10-C11 172°; C16-C17-S18-N19 70°; C1 on C2 axial; N6 on C5 equatorial; S18 on C17 equatorial | 3.38
4: C4-C5-N6-C7 73°; C5-N6-C7-O8 10°; N6-C7-N9-C10 -178°; C7-N9-C10-C11 -13°; C16-C17-S18-N19 -177°; C1 on C2 axial; N6 on C5 equatorial; S18 on C17 equatorial | 7.51
5: C4-C5-N6-C7 160°; C5-N6-C7-O8 -11°; N6-C7-N9-C10 178°; C7-N9-C10-C11 16°; C16-C17-S18-N19 -177°; C1 on C2 axial; N6 on C5 equatorial; S18 on C17 equatorial | 9.00